Proton affinities (calculated, gas phase, 298.15 K, machine-learned potential, ±2 kJ/mol)

CC=CCOO:

ion formed,atom,proton affinity (kJ/mol)
CC=CC[OH+]O,O,773.2
CC=CCO[OH2+],O,750.9

C1CCNC2CC2CC1:

ion formed,atom,proton affinity (kJ/mol)
C1CC[NH2+]C2CC2CC1,N,953.4

CC(=O)OOC(=O)CF:

ion formed,atom,proton affinity (kJ/mol)
CC(=[OH+])OOC(=O)CF,O,780.6
CC(=O)OOC(=[OH+])CF,O,775.5
CC(=O)O[OH+]C(=O)CF,O,713.4